Bonds broken and formed (calculated, isolated molecules, 298.15 K, bond dissociation enthalpies in kcal/mol, ±0.5 kcal/mol)

C=CCCC(=O)C=C(O)C1CO1 + ClCl (chlorine) -> C=CCl (vinyl chloride) + O=C(C=C(O)C1CO1)CCCl: ΔH -20.7 kcal/mol
  broken: C-C in C=CCCC(=O)C=C(O)C1CO1 100.3, Cl-Cl in ClCl (chlorine) 57.8
  formed: C-Cl in C=CCl (vinyl chloride) 94.6, C-Cl in O=C(C=C(O)C1CO1)CCCl 84.2

CC(=O)C=C(N)O + S (hydrogen sulfide) -> CS (methanethiol) + NC(O)=CC=O: ΔH 11.4 kcal/mol
  broken: C-C in CC(=O)C=C(N)O 90.0, S-H in S (hydrogen sulfide) 90.9
  formed: C-S in CS (methanethiol) 74.4, C-H in NC(O)=CC=O 95.1